## Computed enthalpies of homolysis of COC(=O)PCC1CCC1 (gas phase, 298.15 K, some bonds left out, ±2 kJ/mol)

bond: radicals formed; enthalpy of homolysis (kJ/mol)
C-P: CO[C]=O + [PH]CC1CCC1; 308.2
C-P: COC(=O)[PH] + [CH2]C1CCC1; 309.8
P-H: COC(=O)[P]CC1CCC1 + hydrogen atom, [H]; 340.2
C-C: [CH2]PC(=O)OC + [CH]1CCC1; 366.9
C-O: methoxy radical, C[O] + O=[C]PCC1CCC1; 391.7
C-H: COC(=O)P[CH]C1CCC1 + hydrogen atom, [H]; 404.7
C-H: COC(=O)PC[C]1CCC1 + hydrogen atom, [H]; 405.4
C-H: [CH2]OC(=O)PCC1CCC1 + hydrogen atom, [H]; 415.7
C-H: COC(=O)PCC1C[CH]C1 + hydrogen atom, [H]; 419.0
C-H: COC(=O)PCC1[CH]CC1 + hydrogen atom, [H]; 420.9